## Proton affinities (computed, gas phase, 298.15 K, machine-learned potential, ±0.5 kcal/mol)

### COC(=O)c1nn[nH]n1

| ion formed | atom | proton affinity (kcal/mol) |
| --- | --- | --- |
| COC(=O)c1n[nH]n[nH+]1 | N | 202.1 |
| COC(=[OH+])c1nn[nH]n1 | O | 196.1 |
| COC(=O)c1nn[nH][nH+]1 | N | 186.6 |
| COC(=O)c1n[nH][nH+]n1 | N | 182.9 |
| C[OH+]C(=O)c1nn[nH]n1 | O | 177.4 |

### COC(=O)c1nnc(C)o1

| ion formed | atom | proton affinity (kcal/mol) |
| --- | --- | --- |
| COC(=O)c1[nH+]nc(C)o1 | N | 209.9 |
| COC(=O)c1n[nH+]c(C)o1 | N | 208.6 |
| COC(=[OH+])c1nnc(C)o1 | O | 195.1 |
| C[OH+]C(=O)c1nnc(C)o1 | O | 177.2 |

### COC(=O)c1nnc(F)c(C(F)(F)[N+](=O)[O-])c1CNC=O

| ion formed | atom | proton affinity (kcal/mol) |
| --- | --- | --- |
| COC(=O)c1[nH+]nc(F)c(C(F)(F)[N+](=O)[O-])c1CNC=O | N | 211.8 |
| COC(=O)c1nnc(F)c(C(F)(F)[N+](=O)[O-])c1CNC=[OH+] | O | 211.6 |
| COC(=O)c1n[nH+]c(F)c(C(F)(F)[N+](=O)[O-])c1CNC=O | N | 206.4 |